One bond to hydrogen stretched or pressed: computed positions (Å) and forces (eV/Å, ±0.009); atoms in the order of the SMILES, hydrogens last

molecule	bond	relaxed length (Å)	length (Å)	force on H, away from its neighbour (eV/Å)	energy above the relaxed shape (eV)
CC(=O)CCCOS(C)(=O)=O	C4–H15	1.09	1.31	-3.83	0.51
CCC(=C=O)Cc1ccc(Cl)cc1	C6–H19	1.10	1.42	-4.25	0.96

**CC(=O)CCCOS(C)(=O)=O**

23
positions, forces
C -1.55 0.27 2.56 -0.01 0.00 -0.04
C -0.14 0.50 2.10 0.02 -0.18 0.21
O 0.43 1.56 2.26 0.02 -0.01 -0.05
C 0.55 -0.68 1.44 0.72 -2.10 2.32
C 1.82 -0.29 0.70 0.08 -0.13 0.16
C 1.56 0.59 -0.50 -0.06 0.00 -0.04
O 0.81 -0.18 -1.49 -0.02 0.00 -0.02
S -0.57 0.44 -1.94 0.00 -0.03 0.03
C -0.99 -0.78 -3.13 0.00 -0.01 0.02
O -1.49 0.38 -0.84 0.01 -0.01 0.01
O -0.35 1.69 -2.57 0.01 0.03 -0.02
H -1.87 1.08 3.21 0.00 0.01 -0.01
H -1.65 -0.69 3.07 0.01 0.00 0.00
H -2.19 0.24 1.67 0.00 0.01 0.01
H 0.81 -1.55 2.38 -0.81 2.55 -2.74
H -0.17 -1.16 0.77 0.03 -0.16 0.14
H 2.36 -1.18 0.38 0.00 0.00 -0.01
H 2.47 0.27 1.37 0.00 0.00 0.00
H 1.00 1.48 -0.23 -0.01 0.02 0.00
H 2.48 0.89 -0.99 0.00 -0.01 0.03
H -1.06 -1.74 -2.63 0.00 0.01 -0.01
H -0.24 -0.77 -3.91 0.01 0.00 -0.01
H -1.96 -0.48 -3.52 0.00 0.00 0.00

**CCC(=C=O)Cc1ccc(Cl)cc1**

24
positions, forces
C -2.33 0.92 2.23 0.03 0.02 0.00
C -1.71 0.73 0.86 -0.01 -0.04 0.02
C -0.46 1.53 0.63 -0.05 -0.07 -0.44
C 0.01 2.33 1.56 0.05 0.15 0.04
O 0.44 3.04 2.38 -0.03 -0.07 -0.05
C 0.28 1.41 -0.68 -2.21 0.93 -2.25
C 0.77 0.00 -0.94 -0.30 0.10 -0.33
C 1.62 -0.63 -0.03 -0.01 0.07 0.06
C 2.07 -1.92 -0.25 0.01 0.02 0.00
C 1.67 -2.60 -1.39 0.01 -0.04 0.00
Cl 2.22 -4.22 -1.66 0.01 0.01 0.00
C 0.82 -2.00 -2.31 0.00 0.05 0.01
C 0.38 -0.70 -2.08 0.03 -0.10 0.00
H -1.64 0.63 3.02 -0.01 0.00 0.01
H -2.60 1.97 2.40 0.00 -0.01 0.00
H -3.23 0.32 2.33 -0.01 -0.01 0.01
H -2.44 0.99 0.08 0.04 0.02 -0.01
H -1.48 -0.33 0.70 0.00 0.01 0.00
H -0.59 1.79 -1.74 2.63 -1.13 3.14
H 1.12 2.10 -0.70 -0.17 0.10 -0.21
H 1.92 -0.10 0.87 0.00 -0.02 0.00
H 2.73 -2.41 0.46 -0.01 0.01 -0.01
H 0.51 -2.54 -3.19 -0.01 -0.01 -0.01
H -0.28 -0.23 -2.79 0.00 0.02 0.02